Computed conformers of C=C[C@@]1(NC)CCCC[C@H](CC)[C@@]1(O)OCF (isolated molecules, atoms numbered as in the SMILES, hydrogens last, from a machine-learned potential, ±0.1 kcal/mol)

{"conformer": "1", "shape": "C1-C2-C3-N4 -121°; C2-C3-N4-C5 54°; C9-C10-C11-C12 62°; C10-C13-O14-H39 -115°; C10-C13-O15-C16 -81°; hydrogen bond O14-H···N4 1.82 Å", "relative_energy_kcal_per_mol": 0.00}
{"conformer": "2", "shape": "C1-C2-C3-N4 -92°; C2-C3-N4-C5 69°; C9-C10-C11-C12 -58°; C10-C13-O14-H39 -161°; C10-C13-O15-C16 -120°; hydrogen bond O14-H···N4 2.03 Å", "relative_energy_kcal_per_mol": 0.27}
{"conformer": "3", "shape": "C1-C2-C3-N4 127°; C2-C3-N4-C5 -37°; C9-C10-C11-C12 73°; C10-C13-O14-H39 -156°; C10-C13-O15-C16 -92°; hydrogen bond O14-H···N4 1.88 Å", "relative_energy_kcal_per_mol": 0.97}
{"conformer": "4", "shape": "C1-C2-C3-N4 -138°; C2-C3-N4-C5 64°; C9-C10-C11-C12 -60°; C10-C13-O14-H39 60°; C10-C13-O15-C16 -154°", "relative_energy_kcal_per_mol": 2.31}
{"conformer": "5", "shape": "C1-C2-C3-N4 -137°; C2-C3-N4-C5 63°; C9-C10-C11-C12 65°; C10-C13-O14-H39 62°; C10-C13-O15-C16 -145°", "relative_energy_kcal_per_mol": 2.92}